Computed conformers of COB(O)[C@@H]1S[C@]1(C(=O)OC)[C@](C)(F)Cl (isolated molecules, atoms numbered as in the SMILES, hydrogens last, machine-learned potential, ±0.004 eV)

conformer: shape | energy above the lowest (eV)
- 1: C1-O2-B3-O4 -179°; O2-B3-O4-H19 -176°; O2-B3-C5-S6 173°; S6-C7-C8-O9 88°; C7-C8-O10-C11 -180° | 0.000
- 2: C1-O2-B3-O4 7°; O2-B3-O4-H19 -175°; O2-B3-C5-S6 157°; S6-C7-C8-O9 -123°; C7-C8-O10-C11 -177° | 0.033
- 3: C1-O2-B3-O4 173°; O2-B3-O4-H19 173°; O2-B3-C5-S6 -45°; S6-C7-C8-O9 81°; C7-C8-O10-C11 180° | 0.100